Computed electron affinities of radicals (isolated molecules, 298.15 K, ±1.9 kJ/mol):

radical,anion,electron affinity (kJ/mol)
[NH]c1ccc(CC(=O)F)cc1,[NH-]c1ccc(CC(=O)F)cc1,189
Nc1ccc([CH]C(=O)F)cc1,Nc1ccc([CH-]C(=O)F)cc1,201
O=C(F)[CH]S,O=C(F)[CH-]S,208
O=C(F)[CH]Oc1ccccc1,O=C(F)[CH-]Oc1ccccc1,210
O=C(F)[CH]Br,O=C(F)[CH-]Br,237
O=C(F)[CH]C1CO1,O=C(F)[CH-]C1CO1,238
O=C(F)[CH]OC(F)(F)F,O=C(F)[CH-]OC(F)(F)F,250
O=C(F)[CH]CF,O=C(F)[CH-]CF,255
O=C(F)C[S],O=C(F)C[S-],261
O=C(F)[CH]c1ccc(C(F)(F)F)cc1,O=C(F)[CH-]c1ccc(C(F)(F)F)cc1,275